Bond dissociation enthalpies, calculated (gas phase, 298.15 K, from a machine-learned potential, ±0.4 kcal/mol)

CSC(F)CS(C)(=O)=O

bond	radicals formed	bond dissociation enthalpy (kcal/mol)
C-S	[CH2]C(F)SC + C[S](=O)=O	71.3
C-S	C[S] + CS(=O)(=O)C[CH]F	73.0
C-S	CSC(F)C[S](=O)=O + [CH3]	73.1
C-S	[CH3] + CS(=O)(=O)CC(F)[S]	75.5
C-C	CS[CH]F + [CH2]S(C)(=O)=O	89.6
C-H	CS[C](F)CS(C)(=O)=O + [H]	94.9
C-H	[CH2]SC(F)CS(C)(=O)=O + [H]	96.0
C-H	CSC(F)[CH]S(C)(=O)=O + [H]	103.0
C-F	CS[CH]CS(C)(=O)=O + [F]	104.2
C-H	[CH2]S(=O)(=O)CC(F)SC + [H]	105.2

CSCC(F)CC#N

bond	radicals formed	bond dissociation enthalpy (kcal/mol)
C-S	C[S] + [CH2]C(F)CC#N	74.1
C-S	[CH3] + N#CCC(F)C[S]	74.1
C-C	CSC[CH]F + [CH2]C#N	83.1
C-C	[CH2]SC + N#CC[CH]F	85.6
C-H	CS[CH]C(F)CC#N + [H]	93.0
C-H	[CH2]SCC(F)CC#N + [H]	94.8
C-H	CSCC(F)[CH]C#N + [H]	95.5
C-H	CSC[C](F)CC#N + [H]	98.0
C-F	CSC[CH]CC#N + [F]	113.0
C-C	[CH2]C(F)CSC + [C]#N	121.1

FC(Br)CC1CCC1

bond	radicals formed	bond dissociation enthalpy (kcal/mol)
C-Br	F[CH]CC1CCC1 + [Br]	71.0
C-C	[CH2]C(F)Br + [CH]1CCC1	90.2
C-C	F[CH]Br + [CH2]C1CCC1	92.4
C-H	FC(Br)[CH]C1CCC1 + [H]	97.0
C-H	F[C](Br)CC1CCC1 + [H]	98.4
C-H	FC(Br)C[C]1CCC1 + [H]	98.6
C-H	FC(Br)CC1C[CH]C1 + [H]	100.3
C-H	FC(Br)CC1[CH]CC1 + [H]	100.7
C-F	[F] + Br[CH]CC1CCC1	111.8

FC(Cl)CS

bond	radicals formed	bond dissociation enthalpy (kcal/mol)
C-S	[CH2]C(F)Cl + [SH]	75.3
C-Cl	F[CH]CS + [Cl]	84.6
C-C	F[CH]Cl + [CH2]S	85.8
S-H	FC(Cl)C[S] + [H]	88.2
C-H	FC(Cl)[CH]S + [H]	94.2
C-H	F[C](Cl)CS + [H]	98.2
C-F	[F] + SC[CH]Cl	110.9

FC(F)CC(F)C1CO1

bond	radicals formed	bond dissociation enthalpy (kcal/mol)
C-C	[CH2]C(F)F + F[CH]C1CO1	92.1
C-C	F[CH]F + [CH2]C(F)C1CO1	96.5
C-C	F[CH]CC(F)F + [CH]1CO1	96.9
C-H	F[C](CC(F)F)C1CO1 + [H]	97.8
C-H	F[C](F)CC(F)C1CO1 + [H]	102.2
C-H	FC(F)CC(F)[C]1CO1 + [H]	103.0
C-H	FC(F)[CH]C(F)C1CO1 + [H]	104.0
C-H	FC(F)CC(F)C1[CH]O1 + [H]	104.6
C-F	FC(F)C[CH]C1CO1 + [F]	110.4
C-F	[F] + F[CH]CC(F)C1CO1	121.2

FCC(F)CS

bond	radicals formed	bond dissociation enthalpy (kcal/mol)
C-S	[CH2]C(F)CF + [SH]	75.8
C-C	F[CH]CF + [CH2]S	85.2
S-H	FCC(F)C[S] + [H]	87.3
C-C	[CH2]F + F[CH]CS	91.2
C-H	FCC(F)[CH]S + [H]	94.4
C-H	FC[C](F)CS + [H]	98.5
C-H	F[CH]C(F)CS + [H]	100.1
C-F	[F] + [CH2]C(F)CS	112.0
C-F	FC[CH]CS + [F]	112.6

FCC(F)Cl

bond	radicals formed	bond dissociation enthalpy (kcal/mol)
C-Cl	F[CH]CF + [Cl]	84.3
C-C	[CH2]F + F[CH]Cl	91.5
C-H	FC[C](F)Cl + [H]	99.7
C-H	F[CH]C(F)Cl + [H]	101.1
C-F	FC[CH]Cl + [F]	110.7
C-F	[F] + [CH2]C(F)Cl	110.8

FCCC(F)CCl

bond	radicals formed	bond dissociation enthalpy (kcal/mol)
C-Cl	[CH2]C(F)CCF + [Cl]	84.3
C-C	F[CH]CCF + [CH2]Cl	90.0
C-C	[CH2]CF + F[CH]CCl	91.4
C-C	[CH2]F + [CH2]C(F)CCl	93.4
C-H	FCC[C](F)CCl + [H]	97.0
C-H	FCCC(F)[CH]Cl + [H]	98.1
C-H	F[CH]CC(F)CCl + [H]	100.3
C-H	FC[CH]C(F)CCl + [H]	102.3
C-F	FCC[CH]CCl + [F]	112.5
C-F	[F] + [CH2]CC(F)CCl	112.9